# Computed deprotonation enthalpies (isolated molecules, 298.15 K, from a machine-learned potential, ±0.03 eV)

## Clc1ccc2cnc3c(c2c1)CC3COc1cc[nH]c1

ion formed: atom; deprotonation enthalpy (eV)
Clc1ccc2cnc3c(c2c1)CC3COc1cc[n-]c1: N; 15.251

## Clc1ccc2csnc2c1NCc1ncnc2ccccc12

Clc1ccc2csnc2c1[N-]Cc1ncnc2ccccc12: N; 15.145

## Clc1cnc(Cc2c[nH]c3c2COCC3)nn1

Clc1cnc(Cc2c[n-]c3c2COCC3)nn1: N; 15.121

## Clc1cnc(Cl)[nH]1

Clc1cnc(Cl)[n-]1: N; 14.252